**Conformers (computed, isolated molecules, atoms numbered as in the SMILES, hydrogens last, from a machine-learned potential, ±0.4 kJ/mol)**

CN[C@H]1CN[C@]2(Br)S[C@H](/C=C\c3ncn[nH]3)CC[C@H]12

conformer: shape, relative energy (kJ/mol)
1: C1-N2-C3-C4 64°; S8-C9-C10-C11 143°; C10-C11-C12-N13 7°; N5 on C6 axial; Br7 on C6 equatorial; C10 on C9 axial; C3 on C19 equatorial, 0.00
2: C1-N2-C3-C4 66°; S8-C9-C10-C11 87°; C10-C11-C12-N13 157°; N5 on C6 equatorial; Br7 on C6 axial; C10 on C9 equatorial; C3 on C19 axial, 3.65
3: C1-N2-C3-C4 67°; S8-C9-C10-C11 146°; C10-C11-C12-N13 12°; N5 on C6 equatorial; Br7 on C6 axial; C10 on C9 equatorial; C3 on C19 axial, 15.37
4: C1-N2-C3-C4 69°; S8-C9-C10-C11 -74°; C10-C11-C12-N13 -150°; N5 on C6 equatorial; Br7 on C6 axial; C10 on C9 equatorial; C3 on C19 axial, 15.47

CN[C@H]1CN[C@]2(Br)S[C@H](/C=C\c3ncn[nH]3)CC[C@@H]12

1: C1-N2-C3-C4 67°; S8-C9-C10-C11 86°; C10-C11-C12-N13 163°; N5 on C6 equatorial; Br7 on C6 axial; C10 on C9 equatorial; C3 on C19 equatorial, 0.00
2: C1-N2-C3-C4 66°; S8-C9-C10-C11 141°; C10-C11-C12-N13 16°; N5 on C6 equatorial; Br7 on C6 axial; C10 on C9 equatorial; C3 on C19 equatorial, 12.69
3: C1-N2-C3-C4 67°; S8-C9-C10-C11 134°; C10-C11-C12-N13 -169°; N5 on C6 equatorial; Br7 on C6 axial; C10 on C9 equatorial; C3 on C19 equatorial, 18.65
4: C1-N2-C3-C4 69°; S8-C9-C10-C11 87°; C10-C11-C12-N13 156°; N5 on C6 equatorial; Br7 on C6 axial; C10 on C9 equatorial; C3 on C19 equatorial, 25.57

CN[C@H]1CN[C@]2(Br)S[C@@H](/C=C\c3ncn[nH]3)CC[C@@H]12

1: C1-N2-C3-C4 67°; S8-C9-C10-C11 -89°; C10-C11-C12-N13 -152°, 0.00
2: C1-N2-C3-C4 66°; S8-C9-C10-C11 -111°; C10-C11-C12-N13 -4°, 3.78
3: C1-N2-C3-C4 67°; S8-C9-C10-C11 -133°; C10-C11-C12-N13 -12°, 4.48
4: C1-N2-C3-C4 161°; S8-C9-C10-C11 -134°; C10-C11-C12-N13 -11°, 5.33

CC(C)(C)c1cc(/C=N/O)nc(OC(F)(F)F)c1

1: C1-C2-C5-C6 -59°; C6-C7-C8-N9 -1°; C8-N9-O10-H30 180°; N11-C12-O13-C14 0°; C12-O13-C14-F15 -62°, 0.00
2: C1-C2-C5-C6 0°; C6-C7-C8-N9 1°; C8-N9-O10-H30 -180°; N11-C12-O13-C14 180°; C12-O13-C14-F15 -61°, 6.53
3: C1-C2-C5-C6 3°; C6-C7-C8-N9 0°; C8-N9-O10-H30 180°; N11-C12-O13-C14 -97°; C12-O13-C14-F15 56°, 7.66
4: C1-C2-C5-C6 180°; C6-C7-C8-N9 180°; C8-N9-O10-H30 180°; N11-C12-O13-C14 -2°; C12-O13-C14-F15 -179°, 11.99

CC(C)(C)c1cc(/C=N\O)nc(OC(F)(F)F)c1

1: C1-C2-C5-C6 -60°; C6-C7-C8-N9 178°; C8-N9-O10-H30 1°; N11-C12-O13-C14 -9°; C12-O13-C14-F15 -177°; hydrogen bond O10-H···N11 1.78 Å, 0.00
2: C1-C2-C5-C6 0°; C6-C7-C8-N9 -1°; C8-N9-O10-H30 -180°; N11-C12-O13-C14 -4°; C12-O13-C14-F15 63°, 0.41
3: C1-C2-C5-C6 -122°; C6-C7-C8-N9 180°; C8-N9-O10-H30 0°; N11-C12-O13-C14 -2°; C12-O13-C14-F15 -60°; hydrogen bond O10-H···N11 1.78 Å, 0.62
4: C1-C2-C5-C6 180°; C6-C7-C8-N9 -180°; C8-N9-O10-H30 0°; N11-C12-O13-C14 -179°; C12-O13-C14-F15 179°; hydrogen bond O10-H···N11 1.77 Å, 5.59
5: C1-C2-C5-C6 177°; C6-C7-C8-N9 1°; C8-N9-O10-H30 -180°; N11-C12-O13-C14 176°; C12-O13-C14-F15 -59°, 6.13

C[S@](=O)[C@H](C#N)c1ccccc1

1: C1-S2-C4-C5 55°; S2-C4-C7-C8 -69°, 0.00
2: C1-S2-C4-C5 -61°; S2-C4-C7-C8 -79°, 0.23
3: C1-S2-C4-C5 -177°; S2-C4-C7-C8 -106°, 6.66